## Acidities of CC(=O)c1ccc2c(C#N)c[nH]c2c1 (calculated, gas phase, 298.15 K, machine-learned potential, ±0.6 kcal/mol)

ion formed,atom,deprotonation enthalpy (kcal/mol)
CC(=O)c1ccc2c(C#N)c[n-]c2c1,N,324.7
[CH2-]C(=O)c1ccc2c(C#N)c[nH]c2c1,C,356.8